Vibrations (calculated, gas phase, harmonic):

**N=C(CF)OCCC(=O)O, C5H8FNO3**

Harmonic vibrations (cm^-1): 33, 40, 57, 100, 158, 165, 263, 309, 319, 442, 510, 531, 549, 624, 668, 696, 825, 880, 891, 954, 1018, 1054, 1056, 1098, 1122, 1140, 1177, 1247, 1267, 1288, 1324, 1347, 1407, 1437, 1461, 1471, 1502, 1512, 1736, 1825, 3064, 3074, 3080, 3121, 3131, 3138, 3521, 3771
Zero-point energy: 367.3 kJ/mol
Entropy at 298.15 K (vibrations below 60 cm^-1 counted as 60): 428.2 J/(mol K)
Rotational constants (GHz): 3.022, 0.562, 0.525

**N=C(CF)OCOC(F)(F)F, C4H5F4NO2**

Harmonic vibrations (cm^-1): 23, 39, 58, 97, 127, 198, 215, 334, 387, 434, 448, 521, 590, 610, 651, 674, 737, 834, 863, 898, 1032, 1068, 1088, 1095, 1142, 1188, 1217, 1256, 1274, 1314, 1348, 1364, 1419, 1462, 1503, 1528, 1739, 3076, 3096, 3159, 3172, 3513
Zero-point energy: 279.9 kJ/mol
Entropy at 298.15 K (vibrations below 60 cm^-1 counted as 60): 433.0 J/(mol K)
Rotational constants (GHz): 2.469, 0.525, 0.502

**N=C(CF)OCc1ccccc1, C9H10FNO**

Harmonic vibrations (cm^-1): 21, 45, 76, 105, 162, 202, 270, 319, 388, 410, 441, 512, 544, 617, 628, 665, 709, 767, 837, 861, 879, 898, 940, 988, 990, 1008, 1010, 1020, 1050, 1054, 1106, 1112, 1125, 1174, 1199, 1244, 1266, 1290, 1339, 1342, 1368, 1400, 1460, 1490, 1500, 1501, 1535, 1635, 1656, 1732, 3077, 3087, 3134, 3148, 3174, 3184, 3194, 3203, 3210, 3521
Zero-point energy: 465.5 kJ/mol
Entropy at 298.15 K (vibrations below 60 cm^-1 counted as 60): 433.6 J/(mol K)
Rotational constants (GHz): 2.002, 0.466, 0.445